Calculated proton affinities (isolated molecules, 298.15 K, machine-learned potential, ±0.5 kcal/mol):

COc1ccc(C=S)cc1:

ion formed: atom; proton affinity (kcal/mol)
COc1ccc(C=[SH+])cc1: S; 215.1
C[OH+]c1ccc(C=S)cc1: O; 181.6

C#Cc1cc(SC)n[nH]1:

C#Cc1cc(SC)[nH+][nH]1: N; 215.7
C#Cc1cc([SH+]C)n[nH]1: S; 199.4

CC(C)(C)c1cccc(C(=O)OCC(=O)O)c1:

CC(C)(C)c1cccc(C(=[OH+])OCC(=O)O)c1: O; 204.4

OCC1C=CCOO1:

[OH2+]CC1C=CCOO1: O; 196.5
OCC1C=CCO[OH+]1: O; 191.4

CSN1CCC(S(C)(=O)=O)C1:

CS[NH+]1CCC(S(C)(=O)=O)C1: N; 222.8
C[SH+]N1CCC(S(C)(=O)=O)C1: S; 209.4
CSN1CCC(S(C)(=O)=[OH+])C1: O; 196.2